## Geometry, calculated (isolated molecules, Å, at the energy minimum)

20
C6H10O3S
H 3.723 -0.680 0.586
H 3.434 0.356 -0.801
H -2.221 -0.397 -1.923
H 1.796 0.755 1.700
H -3.343 -1.570 -1.191
C 3.137 -0.581 -0.329
O -0.969 1.737 1.429
C 1.183 0.645 0.802
C -2.465 -0.952 -1.019
C 1.675 -0.556 0.019
H -1.620 -1.555 -0.691
S -2.907 0.219 0.271
H 3.348 -1.417 -0.987
O -3.881 1.163 -0.316
H -1.054 1.496 -0.689
H -0.532 -0.296 1.819
C -1.300 1.013 0.253
C -0.266 0.520 1.156
H 1.346 1.548 0.209
O 0.918 -1.448 -0.301
SMILES: CC(=O)C[C@H]1O[C@@H]1[S@](C)=O

24
C6H14N2O2
H -0.201 -0.733 -1.793
C -0.145 2.023 0.113
C 1.869 -2.363 -0.189
N -1.462 1.035 -1.682
N -0.173 -1.165 -0.883
C -0.666 -0.433 0.126
H -2.373 0.647 -1.891
H 2.294 -3.355 -0.044
H -2.062 1.110 0.373
H -0.822 0.802 2.440
O -0.694 -0.821 1.293
C 0.446 1.885 1.511
H -0.640 2.993 0.022
H 1.004 2.789 1.751
O -0.540 1.725 2.507
H 1.149 1.048 1.533
H 2.479 -1.830 -0.918
H 0.663 1.991 -0.624
H -1.479 2.002 -1.975
C -1.178 0.951 -0.249
H 0.367 -3.021 -1.598
H -0.172 -2.985 0.080
C 0.429 -2.466 -0.664
H 1.910 -1.829 0.758
SMILES: CCNC(=O)[C@H](N)CCO

24
C8H12O4
H -1.914 1.669 -0.863
H 2.653 -2.392 2.248
H -0.403 2.425 -1.335
H 1.156 -1.963 1.394
H -1.513 -0.155 -4.942
C -0.840 1.499 -0.965
C 2.019 -1.567 1.936
C -0.960 0.404 1.094
O 1.629 -0.880 3.102
O -1.958 1.533 -3.502
H 0.333 -1.432 -2.447
H -1.126 -0.695 2.836
H 0.768 0.805 3.758
C -0.587 0.388 -1.949
C 0.867 0.280 2.808
C 0.182 -0.672 -1.697
H 1.413 0.924 2.113
O -0.251 1.251 0.296
C -0.484 -0.047 2.255
C -1.261 0.579 -3.253
H 2.585 -0.911 1.266
H -1.948 0.140 0.733
O -1.029 -0.402 -4.145
H 0.670 -0.781 -0.739
SMILES: C=C(CO/C=C\COC)C(=O)O

44
C13H22F3N3O2S
N -2.575 2.560 -1.642
H 1.024 -3.343 0.197
H -1.601 -3.385 -1.098
H 2.218 0.774 1.090
H -0.373 3.585 -0.932
O -3.031 1.180 0.107
H -1.357 0.509 1.129
H 2.782 -2.219 1.037
H -2.090 -1.114 -0.620
F 5.231 -1.348 3.676
C 4.496 -1.733 2.647
O 3.353 -1.049 2.659
H -1.015 -0.824 -1.986
H -0.045 -3.003 -1.809
S 1.485 -0.439 -0.852
C 2.458 -1.310 1.542
H -4.113 3.771 -2.324
H -4.477 2.846 -0.851
H 1.095 -2.316 2.837
H -0.491 -3.797 0.954
H 1.002 2.580 -0.447
C -0.003 -3.021 0.367
H 3.546 -0.013 0.209
F 4.307 -3.057 2.743
H -1.555 3.776 -3.027
C -0.039 2.816 -0.243
C -0.713 -2.767 -0.984
C -0.112 -0.626 0.005
H -0.985 -1.614 1.649
C 1.077 -1.474 2.144
H -0.130 3.190 0.779
C -1.758 2.722 -2.830
H -4.465 2.034 -2.421
C -3.991 2.814 -1.820
H -2.287 2.308 -3.692
C -0.029 -1.682 1.115
C 2.533 -0.139 0.585
F 5.210 -1.539 1.527
C -1.077 -1.274 -0.995
C -2.215 1.748 -0.608
H -0.819 2.192 -2.714
N -0.833 1.603 -0.414
H 0.869 -0.575 2.728
N -0.506 0.652 0.585
SMILES: CN(C)C(=O)N(C)N[C@]12CCC[C@H]1C[C@H](OC(F)(F)F)CS2

44
C13H22F3N3O2S
C 1.249 -2.544 1.923
O -2.565 0.856 3.053
H -3.226 -0.075 1.326
C 0.604 1.012 -2.174
H 3.587 1.853 -2.989
H 3.128 2.789 -1.558
S 0.298 0.827 1.014
H 1.156 -2.045 2.888
H -1.764 0.937 -0.165
N 1.529 1.919 -2.569
H 0.973 3.930 -2.302
O -0.601 1.220 -2.213
H 2.478 -0.404 -3.348
F -3.863 2.056 4.286
H 3.077 1.023 -1.502
H 0.992 -1.356 -3.544
H -1.572 -1.970 0.232
C -1.535 -1.091 2.189
C -2.277 0.174 1.802
C -0.114 -3.039 1.449
N 1.137 -0.236 -1.746
H 1.765 3.542 -3.842
C 0.309 -0.897 0.383
F -4.758 0.485 3.115
C -1.478 1.090 0.876
H 2.238 -1.879 -2.398
C 1.058 3.183 -3.095
H -0.806 -0.822 2.954
H -0.745 -0.671 -1.358
C 1.743 -1.013 -2.828
C -3.777 1.400 3.143
N 0.169 -1.014 -1.065
H 1.980 -3.343 2.033
H 2.070 -2.057 -0.015
H 0.083 3.043 -3.548
F -4.042 2.258 2.145
H 0.015 -3.698 0.589
H -2.241 -1.792 2.635
C 2.910 1.888 -2.134
H -1.679 2.131 1.115
H 2.360 -0.796 1.182
H -0.673 -3.581 2.212
C -0.832 -1.756 1.009
C 1.639 -1.537 0.840
SMILES: CN(C)C(=O)N(C)N[C@]12CCC[C@H]1C[C@@H](OC(F)(F)F)CS2

44
C13H22F3N3O2S
C 0.916 -1.547 -1.204
H 1.839 -0.684 2.552
C 0.816 0.615 -2.153
C 3.426 -3.444 1.430
H -0.579 4.409 1.305
H -2.139 1.574 -2.239
S 1.529 0.496 0.538
H -1.272 3.142 3.411
C -2.163 2.997 2.797
H -2.073 4.537 0.365
H 0.782 -2.523 -3.145
H 1.154 -2.963 1.934
H 1.999 -1.510 -1.350
H -1.187 -0.636 0.189
N -1.809 2.733 1.417
O -1.685 0.506 1.834
H 0.335 1.590 -2.195
F 2.855 -4.611 1.091
H -0.774 -2.082 -2.444
H -0.430 -2.598 0.129
C 0.318 -0.366 -3.240
H 1.893 0.765 -2.226
C -2.485 1.610 -1.209
C 0.511 -0.113 -0.848
H -0.744 3.500 -0.201
C 1.419 -2.251 1.152
C 1.185 -0.854 1.698
C -1.619 1.443 1.048
O 2.836 -2.395 0.863
C 0.636 -2.566 -0.116
H 0.911 -3.566 -0.454
F 4.690 -3.479 1.046
N -0.932 -0.069 -0.616
C -1.277 3.857 0.673
C 0.260 -1.761 -2.569
H -2.725 2.159 3.192
H -2.820 2.619 -0.982
H 0.990 -0.360 -4.097
N -1.372 1.247 -0.332
H -0.667 -0.076 -3.598
F 3.399 -3.394 2.771
H 0.152 -0.770 2.038
H -3.323 0.919 -1.095
H -2.770 3.900 2.838
SMILES: CN(C)C(=O)N(C)N[C@]12CCC[C@@H]1C[C@@H](OC(F)(F)F)CS2